## Calculated reaction enthalpies from bond strengths (gas phase, 298.15 K, bond dissociation enthalpies in kcal/mol, ±0.5 kcal/mol)

C#Cc1ccncc1 ((4-pyridyl)acetylene) + F (hydrogen fluoride) → C#CF (fluoroacetylene) + c1ccncc1 (pyridine); broken C-C in C#Cc1ccncc1 ((4-pyridyl)acetylene) 138.4, F-H in F (hydrogen fluoride) 136.3; formed C-F in C#CF (fluoroacetylene) 129.6, C-H in c1ccncc1 (pyridine) 111.9; ΔH 274.7 - 241.5 = 33.2 kcal/mol